**Conformers (calculated, isolated molecules, atoms numbered as in the SMILES, hydrogens last, from a machine-learned potential, ±0.4 kJ/mol)**

C(=N/C1CCCCCC1)/[C@@]12CCC[C@H]1COCC2:

conformer  shape                                                                                              ΔE (kJ/mol)
1          C1-N2-C3-C4 118°; N2-C1-C10-C11 66°                                                                0.0
2          C1-N2-C3-C4 76°; N2-C1-C10-C11 34°; C1 on C10 axial; C11 on C10 equatorial; C13 on C14 equatorial  2.7
3          C1-N2-C3-C4 123°; N2-C1-C10-C11 64°                                                                13.7

C(=N\C1CCCCCC1)/[C@@]12CCC[C@@H]1COCC2:

conformer  shape                                                                                             ΔE (kJ/mol)
1          C1-N2-C3-C4 -125°; N2-C1-C10-C11 121°; C1 on C10 axial; C11 on C10 equatorial; C13 on C14 axial   0.0
2          C1-N2-C3-C4 -126°; N2-C1-C10-C11 -113°; C1 on C10 axial; C11 on C10 equatorial; C13 on C14 axial  2.7
3          C1-N2-C3-C4 -122°; N2-C1-C10-C11 29°; C1 on C10 axial; C11 on C10 equatorial; C13 on C14 axial    11.4
4          C1-N2-C3-C4 62°; N2-C1-C10-C11 123°; C1 on C10 axial; C11 on C10 equatorial; C13 on C14 axial     17.9
5          C1-N2-C3-C4 -127°; N2-C1-C10-C11 122°                                                             22.1